One bond to hydrogen stretched or pressed, calculated positions (Å) and forces (meV/Å, ±9). Atoms in the order of the SMILES, hydrogens last

| molecule | bond | relaxed length (Å) | length (Å) | force on H, away from its neighbour (meV/Å) | energy above the relaxed shape (meV) |
| --- | --- | --- | --- | --- | --- |
| CC#C[C@H]1[C@H]2[C@H](CN)[C@@H]12 | C1–H12 | 1.087 | 1.000 | 3802 | 154 |

CC#C[C@H]1[C@H]2[C@H](CN)[C@@H]12

C1: at (-2.208, -2.795, 1.712); force (2913, -662, -1994)
C2: at (-1.918, -1.658, 0.842); force (52, 30, -60)
C3: at (-1.682, -0.716, 0.125); force (0, -20, 12)
C4: at (-1.404, 0.418, -0.736); force (-13, 6, -4)
C5: at (-0.522, 1.546, -0.289); force (-12, 29, 4)
C6: at (0.757, 0.792, -0.113); force (1, 8, -25)
C7: at (2.060, 1.546, -0.217); force (-1, -2, -1)
N8: at (3.205, 0.746, -0.643); force (-8, -21, -9)
C9: at (-0.056, 0.622, -1.359); force (6, -6, 0)
H10: at (-2.387, -3.695, 1.126); force (67, -17, -36)
H11: at (-1.372, -2.988, 2.381); force (55, -22, -42)
H12: at (-3.019, -2.618, 2.269); force (-3083, 683, 2118)
H13: at (-2.241, 0.717, -1.357); force (7, -6, 7)
H14: at (-0.703, 2.605, -0.339); force (9, -17, 3)
H15: at (0.758, -0.034, 0.595); force (-2, -8, 11)
H16: at (1.939, 2.372, -0.921); force (3, 1, -7)
H17: at (2.305, 1.988, 0.748); force (-1, 5, 12)
H18: at (3.377, 0.007, 0.027); force (2, 11, 1)
H19: at (2.993, 0.287, -1.519); force (5, 3, 6)
H20: at (0.191, 0.843, -2.383); force (-1, 2, 4)